# Geometry and vibrations (calculated, gas phase, Å, at the energy minimum)

## OB(O)Cc1ccccc1, C7H9BO2

19
OB(O)Cc1ccccc1 C7H9BO2
B 1.54 1.82 0.20
H 2.35 -0.19 0.41
H -0.13 -0.19 -2.27
C -2.22 -1.64 -0.04
H -0.30 1.76 0.80
H 2.50 3.49 0.36
H 2.04 0.26 -1.25
C 0.30 -0.41 -0.18
O 2.65 2.59 0.05
C -1.74 -1.17 -1.25
O 0.43 2.38 0.74
H -1.80 -1.87 2.06
H 0.41 -0.79 1.93
H -3.19 -2.12 0.02
C -1.44 -1.50 1.11
C 1.62 0.30 -0.24
C -0.19 -0.89 1.03
C -0.49 -0.56 -1.32
H -2.34 -1.27 -2.15

Frequencies (harmonic, cm-1): 24, 42, 85, 235, 310, 324, 410, 437, 457, 507, 572, 600, 627, 630, 714, 742, 799, 837, 856, 869, 929, 989, 1005, 1018, 1031, 1050, 1054, 1086, 1147, 1174, 1198, 1203, 1261, 1328, 1362, 1372, 1438, 1458, 1487, 1533, 1630, 1654, 3038, 3087, 3166, 3172, 3187, 3195, 3208, 3832, 3855
Zero-point energy: 402 kJ/mol
Entropy at 298.15 K (vibrations below 60 cm^-1 counted as 60): 396.2 J/(mol K)
Rotational constants (GHz): 3.244, 0.743, 0.704

## CC(=O)OCN(C)/C=C\C1CCC1, C10H17NO2

30
CC(=O)OCN(C)/C=C\C1CCC1 C10H17NO2
C 1.54 -0.23 -0.25
H -0.50 -4.50 2.49
H 0.22 1.76 0.97
O 0.71 -2.32 1.83
H 1.46 -0.78 3.00
H -1.49 -3.67 1.30
H -1.71 0.38 -3.07
C 0.10 0.82 1.49
N 1.17 -0.08 1.09
C -0.40 -2.37 2.58
C 0.01 2.68 -1.89
C 1.53 -1.12 1.97
H -0.90 0.42 1.28
C 1.03 0.31 -1.37
C -1.16 -3.65 2.34
H -0.14 0.83 -3.76
H 0.96 2.86 -2.38
H 1.61 0.09 -2.26
H 2.53 -1.48 1.73
O -0.74 -1.51 3.35
C -0.87 1.06 -2.98
H 0.17 0.99 2.56
H -0.10 3.37 -1.05
H 2.41 -0.86 -0.35
H -0.92 1.04 -0.82
H -2.01 -3.70 3.00
C -0.17 1.16 -1.60
C -1.14 2.58 -2.91
H -2.10 2.78 -2.45
H -1.06 3.15 -3.83

Frequencies (harmonic, cm-1): 22, 32, 38, 57, 70, 113, 120, 142, 203, 222, 267, 300, 317, 361, 397, 463, 513, 555, 605, 612, 662, 730, 750, 781, 794, 846, 867, 913, 934, 937, 953, 957, 986, 1031, 1040, 1061, 1073, 1095, 1114, 1154, 1155, 1201, 1235, 1253, 1260, 1261, 1272, 1281, 1287, 1316, 1336, 1350, 1401, 1430, 1438, 1464, 1472, 1480, 1481, 1487, 1491, 1496, 1507, 1516, 1530, 1708, 1793, 3023, 3052, 3055, 3066, 3068, 3097, 3097, 3103, 3112, 3117, 3132, 3140, 3142, 3144, 3164, 3167, 3180
Zero-point energy: 687 kJ/mol
Entropy at 298.15 K (vibrations below 60 cm^-1 counted as 60): 507.0 J/(mol K)
Rotational constants (GHz): 1.566, 0.338, 0.326

## CP(C)Cc1cccc(C(=O)Cc2ncn[nH]2)c1, C13H16N3OP

34
CP(C)Cc1cccc(C(=O)Cc2ncn[nH]2)c1 C13H16N3OP
C -1.34 2.92 -1.14
C 1.53 -1.85 1.87
H -2.01 3.05 -0.29
N 2.19 -3.61 3.49
C 2.09 1.29 -1.05
H -1.70 1.65 -4.73
C 1.48 -4.36 4.38
H -0.82 -2.72 3.25
H 3.06 1.42 -1.51
C -0.40 0.96 0.13
C -2.84 0.68 -2.08
C -0.21 2.00 -0.78
C 0.64 0.09 0.45
C 1.25 -2.86 2.94
C 1.90 0.25 -0.15
C 0.36 -0.99 1.43
H 2.71 -0.41 0.09
H 1.94 -5.10 5.02
H 2.34 -1.21 2.21
H 1.22 2.96 -2.06
H -0.42 1.34 -3.53
C 1.05 2.15 -1.36
N 0.06 -3.15 3.48
N 0.19 -4.11 4.42
H -0.69 2.98 -4.16
H -1.35 0.82 0.61
H -0.96 3.91 -1.40
H 1.92 -2.37 0.99
P -2.43 2.40 -2.56
H -1.96 0.06 -1.91
O -0.76 -1.17 1.86
C -1.18 2.05 -3.86
H -3.46 0.68 -1.18
H -3.43 0.23 -2.88

Frequencies (harmonic, cm-1): 14, 28, 46, 53, 58, 90, 106, 158, 185, 208, 212, 229, 242, 256, 258, 270, 328, 339, 382, 415, 473, 484, 553, 610, 648, 659, 665, 701, 708, 721, 725, 740, 754, 766, 807, 816, 833, 889, 905, 915, 919, 930, 941, 967, 973, 981, 1000, 1016, 1048, 1057, 1114, 1123, 1164, 1179, 1194, 1210, 1226, 1234, 1272, 1288, 1310, 1316, 1328, 1330, 1348, 1359, 1427, 1456, 1459, 1464, 1469, 1474, 1479, 1481, 1519, 1522, 1587, 1630, 1647, 1735, 3026, 3029, 3044, 3048, 3089, 3096, 3116, 3117, 3122, 3123, 3175, 3193, 3196, 3211, 3275, 3650
Zero-point energy: 717 kJ/mol
Entropy at 298.15 K (vibrations below 60 cm^-1 counted as 60): 569.3 J/(mol K)
Rotational constants (GHz): 0.981, 0.150, 0.136

## C[C@@H](CS(N)(=O)=O)[C@@H]1C[C@@H]([C@H](O)c2nn[nH]n2)c2sncc21, C11H16N6O3S2

38
C[C@@H](CS(N)(=O)=O)[C@@H]1C[C@@H]([C@H](O)c2nn[nH]n2)c2sncc21 C11H16N6O3S2
C 0.16 3.06 -1.26
H 0.36 3.87 -0.56
N -1.22 -1.14 -2.88
O -3.14 -2.90 2.46
C -0.95 0.81 -1.40
H -0.85 1.32 1.49
C 1.00 -0.76 2.70
C 1.47 2.48 -1.70
H 3.44 1.25 -3.63
C -0.30 -0.30 -0.94
H -2.30 -4.01 0.37
H 0.72 2.02 1.12
C -1.29 -1.26 1.75
N 3.44 1.69 -1.63
O -0.53 3.62 -2.36
H 0.87 -1.54 3.45
S -1.72 0.44 -2.86
H 0.57 -2.03 1.03
H -1.62 -0.64 2.58
H -0.30 3.11 -3.15
N -1.44 -3.76 0.84
H 1.50 0.02 0.17
H -1.65 2.55 -0.32
C -0.48 -1.39 -1.82
H 0.67 0.19 3.13
S -1.73 -2.90 2.22
H -0.87 -4.58 1.06
H -1.92 -1.04 0.88
N 1.70 2.11 -2.95
O -0.81 -3.38 3.20
N 2.52 2.23 -0.88
H 2.06 -0.67 2.46
C -0.73 2.02 -0.55
C 0.20 -1.09 1.44
H -0.10 -2.39 -1.68
C 0.43 -0.02 0.35
N 2.93 1.63 -2.84
C -0.08 1.40 0.72

Frequencies (harmonic, cm-1): 18, 33, 35, 46, 53, 78, 102, 103, 133, 137, 163, 184, 213, 223, 249, 255, 270, 279, 303, 309, 341, 365, 402, 422, 447, 484, 495, 504, 518, 568, 575, 590, 602, 624, 660, 680, 730, 735, 740, 761, 780, 803, 851, 876, 883, 901, 912, 924, 950, 983, 1018, 1030, 1048, 1056, 1070, 1089, 1092, 1107, 1110, 1141, 1177, 1183, 1187, 1189, 1214, 1237, 1248, 1255, 1261, 1264, 1283, 1288, 1309, 1314, 1344, 1350, 1363, 1375, 1391, 1396, 1410, 1422, 1423, 1453, 1464, 1491, 1502, 1505, 1517, 1546, 1565, 1595, 3032, 3037, 3042, 3054, 3059, 3074, 3082, 3108, 3112, 3114, 3138, 3202, 3528, 3639, 3654, 3793
Zero-point energy: 773 kJ/mol
Entropy at 298.15 K (vibrations below 60 cm^-1 counted as 60): 626.5 J/(mol K)
Rotational constants (GHz): 0.452, 0.152, 0.136

## C[C@@H](CS(N)(=O)=O)[C@@H]1C[C@H]([C@H](O)c2nn[nH]n2)c2sncc21, C11H16N6O3S2

38
C[C@@H](CS(N)(=O)=O)[C@@H]1C[C@H]([C@H](O)c2nn[nH]n2)c2sncc21 C11H16N6O3S2
C 1.14 -2.06 -0.18
C -0.22 -2.22 -2.02
S -1.26 2.11 -1.71
O 2.64 -0.73 3.00
H -2.27 0.66 1.93
N 2.15 2.20 -0.19
H 2.42 0.17 3.27
H -1.81 -2.09 0.66
N 0.91 -2.64 -2.57
H -0.01 -0.08 1.87
C -0.13 -1.88 -0.64
N 1.89 2.66 1.01
N 2.02 1.63 1.81
H -2.36 -0.36 -0.95
H -3.31 1.30 0.66
H -2.40 1.31 -3.43
N 2.42 0.91 -0.26
C 1.30 -1.72 1.27
N -1.51 1.12 -3.00
C -2.79 0.41 1.01
H 0.13 0.55 -0.81
H -1.10 -2.16 -2.63
H 3.39 -1.26 1.18
H -0.54 1.65 0.41
C 2.34 0.57 1.02
C -0.10 -1.14 1.63
O -2.52 2.71 -1.40
H -3.52 -0.36 1.23
H 1.49 -2.63 1.84
H 1.97 2.76 -1.02
C -1.80 -0.08 -0.05
S 2.12 -2.63 -1.45
C 2.49 -0.80 1.59
C -0.79 1.00 -0.43
H -0.49 -1.62 2.52
C -1.05 -1.35 0.41
H -0.74 1.16 -3.65
O -0.11 2.93 -1.97

Frequencies (harmonic, cm-1): 30, 49, 55, 62, 74, 91, 102, 103, 133, 159, 171, 194, 207, 229, 244, 260, 265, 288, 303, 328, 347, 368, 414, 427, 444, 489, 499, 503, 506, 559, 564, 589, 613, 635, 647, 695, 715, 726, 746, 762, 786, 816, 837, 864, 884, 897, 920, 928, 946, 980, 1005, 1037, 1048, 1066, 1086, 1093, 1105, 1113, 1114, 1170, 1172, 1174, 1190, 1194, 1200, 1235, 1241, 1256, 1264, 1278, 1287, 1305, 1314, 1328, 1352, 1355, 1373, 1379, 1380, 1390, 1403, 1417, 1422, 1465, 1466, 1502, 1505, 1506, 1514, 1555, 1573, 1594, 3031, 3036, 3040, 3040, 3053, 3055, 3065, 3108, 3121, 3123, 3131, 3199, 3536, 3590, 3649, 3776
Zero-point energy: 774 kJ/mol
Entropy at 298.15 K (vibrations below 60 cm^-1 counted as 60): 618.5 J/(mol K)
Rotational constants (GHz): 0.322, 0.236, 0.192

## C[C@@H](CC[C@@H]1CCNC1)O[C@@]1(Cl)CC[C@H]2CCCS[C@]2(C(=O)O)C1, C18H30ClNO3S

54
C[C@@H](CC[C@@H]1CCNC1)O[C@@]1(Cl)CC[C@H]2CCCS[C@]2(C(=O)O)C1 C18H30ClNO3S
C 0.01 -2.82 5.14
Cl 0.46 1.49 0.94
H 1.17 -1.09 5.65
H -0.18 -2.06 -2.84
O -2.29 -2.85 1.62
O -1.25 0.04 -0.47
C -2.00 0.61 1.65
H 0.71 -0.42 -4.09
C 3.06 2.70 -5.63
H 0.65 -0.63 -0.97
C -0.82 0.15 0.83
H 0.15 1.62 -1.87
C 1.22 1.63 -4.40
C -1.68 0.77 3.14
C -0.84 -0.46 5.16
C -0.10 0.73 -2.45
H 2.95 0.57 -5.17
H 1.01 3.47 -3.19
H -1.06 0.93 -2.94
H -1.82 -1.44 -2.57
S 0.46 -2.80 3.39
C -0.68 -1.51 2.78
C 0.14 -1.45 5.78
H -2.60 0.67 3.70
C 2.29 1.37 -5.49
H 3.09 3.07 -6.65
H 1.67 4.15 -5.28
H -3.14 -3.30 1.75
H -1.29 1.78 3.32
H -2.78 -0.15 1.51
H -2.38 1.53 1.22
H -0.38 -1.96 0.70
H 0.70 -3.54 5.59
C 0.98 0.45 -3.48
H -0.72 0.52 5.64
H -0.05 -1.53 6.85
H -1.00 -3.21 5.25
H 0.35 0.16 3.51
C -0.87 -1.67 -2.09
C -0.17 -1.14 1.38
C 1.77 2.89 -3.71
H 2.53 2.59 -2.98
N 2.40 3.69 -4.75
H -1.04 -2.44 -1.35
H 4.09 2.57 -5.29
H 0.91 -1.02 1.45
C -0.31 -0.41 -1.46
H -1.86 -0.79 5.36
O -2.83 -2.19 3.68
C -0.66 -0.25 3.66
H 1.92 0.20 -2.98
C -2.04 -2.19 2.76
H 0.28 1.91 -4.89
H 1.83 1.05 -6.43

Frequencies (harmonic, cm-1): 13, 19, 24, 31, 44, 71, 81, 94, 103, 120, 128, 153, 156, 171, 196, 212, 228, 231, 234, 248, 263, 300, 319, 334, 352, 368, 375, 390, 411, 417, 435, 474, 492, 499, 520, 545, 574, 585, 608, 621, 657, 684, 692, 721, 746, 766, 795, 802, 829, 838, 847, 872, 882, 886, 905, 921, 930, 946, 950, 958, 962, 981, 1011, 1012, 1026, 1030, 1057, 1059, 1071, 1085, 1098, 1111, 1118, 1130, 1139, 1148, 1150, 1167, 1171, 1179, 1196, 1205, 1212, 1222, 1237, 1253, 1267, 1275, 1287, 1293, 1299, 1305, 1313, 1316, 1324, 1331, 1332, 1342, 1347, 1362, 1366, 1376, 1378, 1381, 1386, 1393, 1396, 1404, 1413, 1417, 1423, 1467, 1469, 1484, 1485, 1487, 1490, 1497, 1497, 1498, 1499, 1504, 1506, 1510, 1521, 1787, 3003, 3009, 3020, 3029, 3029, 3031, 3041, 3043, 3044, 3049, 3050, 3051, 3055, 3057, 3060, 3076, 3087, 3094, 3100, 3101, 3104, 3110, 3111, 3116, 3118, 3123, 3130, 3148, 3510, 3768
Zero-point energy: 1237 kJ/mol
Entropy at 298.15 K (vibrations below 60 cm^-1 counted as 60): 694.3 J/(mol K)
Rotational constants (GHz): 0.482, 0.085, 0.082